**Reaction thermochemistry, calculated (isolated molecules, 298.15 K, from a machine-learned potential, ±3 kJ/mol)**

reaction                                                                           type                                                            ΔH (kJ/mol)
C#Cc1ccc(CC)cc1Cl + Br ⇌ C#Cc1ccc(CC)cc1Br + Cl                                    reverse of the exchange of bromine for chlorine                 -4
C=Cc1ccc(CC)cc1Br ⇌ C#Cc1ccc(CC)cc1Br + [H][H]                                     reverse of the hydrogenation of the C#C bond to C=C             172
C#Cc1cc(Cl)c(CC)cc1Br + Cl ⇌ C#Cc1ccc(CC)cc1Br + ClCl                              reverse of the chlorination of the aromatic ring                121
C#Cc1c(Cl)cc(CC)cc1Br + Cl ⇌ C#Cc1ccc(CC)cc1Br + ClCl                              reverse of the chlorination of the aromatic ring                116
C#Cc1cc([N+](=O)[O-])c(CC)cc1Br + O ⇌ C#Cc1ccc(CC)cc1Br + O[N+](=O)[O-]            reverse of the nitration of the aromatic ring with nitric acid  112
C#Cc1ccc(C)cc1Br + CC ⇌ C#Cc1ccc(CC)cc1Br + C                                      reverse of the exchange of groups with methane                  -11
C#Cc1ccc(CCCl)cc1Br + Cl ⇌ C#Cc1ccc(CC)cc1Br + ClCl                                reverse of the chlorination of a saturated carbon               118
C#Cc1ccc(CC)c([N+](=O)[O-])c1Br + O ⇌ C#Cc1ccc(CC)cc1Br + O[N+](=O)[O-]            reverse of the nitration of the aromatic ring with nitric acid  98
O=C(O)CC(=O)O + O=C(O)CO ⇌ O=C(O)COC(=O)CC(=O)O + O                                reverse of the hydrolysis of the C(=O)-O bond                   -7
CC(=O)O + COC(=O)CC(=O)O ⇌ O=C(O)COC(=O)CC(=O)O + C                                reverse of the exchange of groups with methane                  -4
CNC(=O)COC(=O)CC(=O)O + O ⇌ O=C(O)COC(=O)CC(=O)O + CN                              reverse of the condensation of the acid with methylamine        46
O=C(O)CC(=O)OC(Cl)C(=O)O + Cl ⇌ O=C(O)COC(=O)CC(=O)O + ClCl                        reverse of the chlorination of a saturated carbon               99
CCC(=O)O + O=COCC(=O)O ⇌ O=C(O)COC(=O)CC(=O)O + C                                  reverse of the exchange of groups with methane                  -27
CNC(=O)CC(=O)OCC(=O)O + O ⇌ O=C(O)COC(=O)CC(=O)O + CN                              reverse of the condensation of the acid with methylamine        39
COC(=O)CC(=O)OCC(=O)O + O ⇌ O=C(O)COC(=O)CC(=O)O + CO                              reverse of the esterification with methanol                     24
O=C(O)COC(=O)C(Cl)C(=O)O + Cl ⇌ O=C(O)COC(=O)CC(=O)O + ClCl                        reverse of the chlorination of a saturated carbon               84
C=NC(=O)Cc1ccc(C(N)=O)cc1 ⇌ C=NC(=O)Cc1ccc(C#N)cc1 + O                             reverse of the addition of water to the C≡N bond                74
C=NC(=O)Cc1ccc(C#N)c(Cl)c1 + Cl ⇌ C=NC(=O)Cc1ccc(C#N)cc1 + ClCl                    reverse of the chlorination of the aromatic ring                113
C=NC(=O)Cc1ccc(C#N)cc1Cl + Cl ⇌ C=NC(=O)Cc1ccc(C#N)cc1 + ClCl                      reverse of the chlorination of the aromatic ring                121
C=NC(=O)Cc1ccc(C#N)cc1[N+](=O)[O-] + O ⇌ C=NC(=O)Cc1ccc(C#N)cc1 + O[N+](=O)[O-]    reverse of the nitration of the aromatic ring with nitric acid  116
C=NC(=O)C(Cl)c1ccc(C#N)cc1 + Cl ⇌ C=NC(=O)Cc1ccc(C#N)cc1 + ClCl                    reverse of the chlorination of a saturated carbon               106
C=NC(=O)Cc1ccc(C#N)c([N+](=O)[O-])c1 + O ⇌ C=NC(=O)Cc1ccc(C#N)cc1 + O[N+](=O)[O-]  reverse of the nitration of the aromatic ring with nitric acid  96
CNC(=O)Cc1ccc(C#N)cc1 ⇌ C=NC(=O)Cc1ccc(C#N)cc1 + [H][H]                            reverse of the hydrogenation of the C=N bond                    157
C#N + C=NC(=O)Cc1ccc(C)cc1 ⇌ C=NC(=O)Cc1ccc(C#N)cc1 + C                            reverse of the exchange of groups with methane                  -35
CC(C)c1csc(Cl)c1C(C)C + Cl ⇌ CC(C)c1cscc1C(C)C + ClCl                              reverse of the chlorination of the aromatic ring                105
CC + CCc1cscc1C(C)C ⇌ CC(C)c1cscc1C(C)C + C                                        reverse of the exchange of groups with methane                  -18
CC(C)c1cscc1C(C)CCl + Cl ⇌ CC(C)c1cscc1C(C)C + ClCl                                reverse of the chlorination of a saturated carbon               123
CC(C)c1cscc1C(C)(C)Cl + Cl ⇌ CC(C)c1cscc1C(C)C + ClCl                              reverse of the chlorination of a saturated carbon               128
CC(C)c1csc([N+](=O)[O-])c1C(C)C + O ⇌ CC(C)c1cscc1C(C)C + O[N+](=O)[O-]            reverse of the nitration of the aromatic ring with nitric acid  99